Bond lengths and angles of C=CC/C=C\C=N/c1ccco1 (computed, isolated molecules, atoms numbered as in the SMILES, hydrogens last)

bond: length (Å)
C1=C2: 1.332
C2-C3: 1.506
C3-C4: 1.497
C4=C5: 1.345
C5-C6: 1.456
C6=N7: 1.289
N7-C8: 1.364
C8:C9: 1.366
C9:C10: 1.425
C10:C11: 1.356
C11:O12: 1.359
O12:C8: 1.376

angle: value (degrees)
C1-C2-C3: 125.3
C2-C3-C4: 113.7
C3-C4-C5: 127.6
C4-C5-C6: 123.1
C5-C6-N7: 130.1
C6-N7-C8: 126.4
N7-C8-C9: 126.9
N7-C8-O12: 123.7
C9-C8-O12: 109.4
C8-C9-C10: 106.9
C9-C10-C11: 106.0
C10-C11-O12: 111.0
C11-O12-C8: 106.8